**Enthalpies of isomers of C3H8FNSi, calculated (gas phase, 298.15 K, from a machine-learned potential, ±0.16 kcal/mol)**

isomer: relative enthalpy (kcal/mol)
C/N=C(/[SiH3])CF: 0.8
C/N=C(\[SiH3])CF: 0.0